Computed enthalpies of homolysis (isolated molecules, 298.15 K, some bonds left out, from a machine-learned potential, ±1.8 kJ/mol)

C=CCCB(C)C

bond	radicals formed	enthalpy of homolysis (kJ/mol)
C-C	vinyl radical, [CH]=C + [CH2]CB(C)C	403
C-C	allyl radical, [CH2]C=C + [CH2]B(C)C	281
C-B	[CH2]CC=C + C[B]C	423
C-B	C=CCC[B]C + methyl radical, [CH3]	433
C-H	[CH]=CCCB(C)C + hydrogen atom, [H]	464
C-H	C=[C]CCB(C)C + hydrogen atom, [H]	450
C-H	C=C[CH]CB(C)C + hydrogen atom, [H]	347
C-H	C=CC[CH]B(C)C + hydrogen atom, [H]	383
C-H	[CH2]B(C)CCC=C + hydrogen atom, [H]	402

CB(C)CB(O)O

bond	radicals formed	enthalpy of homolysis (kJ/mol)
C-B	methyl radical, [CH3] + C[B]CB(O)O	431
C-B	C[B]C + [CH2]B(O)O	423
C-B	[CH2]B(C)C + O[B]O	420
B-O	CB(C)C[B]O + hydroxyl radical, [OH]	620
C-H	[CH2]B(C)CB(O)O + hydrogen atom, [H]	403
C-H	CB(C)[CH]B(O)O + hydrogen atom, [H]	401
O-H	CB(C)CB([O])O + hydrogen atom, [H]	474

CB(C)CC#N

bond	radicals formed	enthalpy of homolysis (kJ/mol)
C-B	methyl radical, [CH3] + C[B]CC#N	441
C-B	C[B]C + [CH2]C#N	412
C-C	[CH2]B(C)C + [C]#N	490
C-H	[CH2]B(C)CC#N + hydrogen atom, [H]	401
C-H	CB(C)[CH]C#N + hydrogen atom, [H]	375

CB(C)CC(=O)O

bond	radicals formed	enthalpy of homolysis (kJ/mol)
C-B	methyl radical, [CH3] + C[B]CC(=O)O	437
C-B	C[B]C + [CH2]C(=O)O	422
C-C	[CH2]B(C)C + O=[C]O	371
C-O	CB(C)C[C]=O + hydroxyl radical, [OH]	458
C-H	[CH2]B(C)CC(=O)O + hydrogen atom, [H]	402
C-H	CB(C)[CH]C(=O)O + hydrogen atom, [H]	397
O-H	CB(C)CC([O])=O + hydrogen atom, [H]	455

CB(C)CC(C)=O

bond	radicals formed	enthalpy of homolysis (kJ/mol)
C-B	methyl radical, [CH3] + C[B]CC(C)=O	434
C-B	C[B]C + [CH2]C(C)=O	410
C-C	[CH2]B(C)C + acetyl radical, C[C]=O	329
C-C	CB(C)C[C]=O + methyl radical, [CH3]	350
C-H	[CH2]B(C)CC(C)=O + hydrogen atom, [H]	402
C-H	CB(C)[CH]C(C)=O + hydrogen atom, [H]	389
C-H	[CH2]C(=O)CB(C)C + hydrogen atom, [H]	403

CB(C)CC(F)(F)F

bond	radicals formed	enthalpy of homolysis (kJ/mol)
C-B	C[B]C + [CH2]C(F)(F)F	446
C-C	[CH2]B(C)C + F[C](F)F	402
C-F	CB(C)C[C](F)F + fluorine atom, [F]	533
C-H	CB(C)[CH]C(F)(F)F + hydrogen atom, [H]	412